# Isomers, computed (isolated molecules, 298.15 K)

## C2H8N2S (±0.011 eV)

isomer,ΔH relative to the lowest isomer listed (eV)
NCSCN,0.000
NCNCS,0.108

## C9H9NO4 (±0.03 eV)

isomer,ΔH relative to the lowest isomer listed (eV)
COc1ccc(N(C=O)C(=O)O)cc1,0.000
COC(=O)CC(=O)/N=C/c1ccco1,1.289

## C7H6F2O2 (±0.02 eV)

isomer,ΔH relative to the lowest isomer listed (eV)
O=C(CC(F)F)c1ccco1,0.000
C#C[C@@H]1COC(=O)[C@H]1C(F)F,0.898
C#C[C@@H]1C(=O)OC[C@H]1C(F)F,0.947
C#CC(=O)/C=C/[C@@H](O)C(F)F,1.983

## C10H10O3 (±0.02 eV)

isomer,ΔH relative to the lowest isomer listed (eV)
Cc1cccc(C(=O)OCC=O)c1,0.000
CC(=O)c1cccc(OCC=O)c1,0.724
CC(=O)C(=O)COc1ccccc1,0.834
COc1ccc([C@@H]2COC2=O)cc1,0.854
CC(=O)O/C=C\C=C\c1ccco1,1.182
COCc1ccc(-c2ccco2)o1,1.803
COc1ccc(C(=O)[C@@H]2CO2)cc1,1.844
O=C[C@@H](/C=C/c1ccco1)[C@H]1CO1,2.751